Distorted molecules: computed positions (Å) and forces (eV/Å, ±0.009); atoms in the order of the SMILES, hydrogens last

O=C(/C=C/Br)CC(F)(F)F

Energy above the relaxed shape: 3.429 eV

14
positions, forces
O -0.582 1.451 1.264 1.430 -5.340 -3.158
C -0.210 0.130 0.490 -3.440 12.170 7.157
C 1.032 -0.216 0.784 2.938 -3.670 -1.275
C 1.957 0.337 1.568 0.398 0.620 0.579
Br 3.659 -0.393 1.801 -0.251 0.020 -0.089
C -1.328 -0.245 -0.218 -1.534 -2.872 -2.648
C -1.015 -0.128 -1.688 -0.402 -0.187 -0.779
F -0.863 1.143 -2.061 -0.020 -0.155 0.116
F 0.113 -0.775 -2.016 0.000 0.006 0.066
F -1.997 -0.653 -2.426 -0.032 0.038 -0.050
H 1.226 -1.125 0.234 1.121 -0.491 0.151
H 1.776 1.248 2.117 -0.015 0.000 -0.015
H -2.290 0.228 -0.044 0.498 0.352 0.501
H -1.392 -1.307 0.016 -0.692 -0.491 -0.555

Fc1ccc([C@@H](Br)CCl)cc1

Energy above the relaxed shape: 3.939 eV

18
positions, forces
F 0.103 -1.774 -3.431 0.093 -0.329 -1.215
C 0.154 -1.267 -2.222 -0.398 -3.161 1.835
C -0.296 -2.072 -1.170 0.201 4.491 0.431
C -0.514 -1.463 0.096 3.954 3.984 -2.210
C 0.093 -0.169 0.378 0.002 -2.366 -8.396
C 0.085 0.443 1.614 -5.559 -0.071 4.322
Br 1.664 0.553 2.482 3.504 0.249 1.239
C -0.547 1.897 1.725 0.708 -2.169 2.494
Cl -2.338 1.946 1.310 1.964 0.167 0.262
C 0.686 0.558 -0.943 -0.292 3.890 13.297
C 0.778 -0.088 -2.019 0.569 1.525 -6.505
H -0.683 -2.958 -1.423 -1.389 -3.291 -0.652
H -0.928 -1.907 0.892 -1.606 -2.033 2.561
H -0.531 -0.265 2.373 0.939 1.580 -1.815
H 0.171 2.421 1.133 -0.564 1.428 -0.748
H -0.290 2.097 2.846 -1.352 0.367 -2.042
H 1.152 1.667 -0.486 -1.154 -3.209 -2.510
H 1.028 0.593 -2.844 0.378 -1.053 -0.348